Proton affinities (calculated, gas phase, 298.15 K, machine-learned potential, ±0.02 eV):

**C=Cc1ncc(C(=O)OC)cn1**

ion formed: atom; proton affinity (eV)
C=Cc1ncc(C(=O)OC)c[nH+]1: N; 9.408
C=Cc1ncc(C(=[OH+])OC)cn1: O; 8.483

**NC(=O)N1CCOC(c2ccccc2)C1**

NC(=[OH+])N1CCOC(c2ccccc2)C1: O; 9.407

**O=[N+]([O-])c1ccnc2c(Br)c(C(F)(F)F)ccc12**

O=[N+]([O-])c1cc[nH+]c2c(Br)c(C(F)(F)F)ccc12: N; 9.196

**ON=Cc1cnn[nH]1**

ON=Cc1c[nH+]n[nH]1: N; 9.296
ON=Cc1cn[nH+][nH]1: N; 8.820
[OH2+]N=Cc1cnn[nH]1: O; 7.253